Calculated heats of reaction (gas phase, 298.15 K, machine-learned potential, ±3 kJ/mol):

| reaction | reaction enthalpy (kJ/mol) |
| --- | --- |
| N#CCC(O)COP(=O)(O)O + water, O -> N#CCC(O)CO + phosphoric acid, O=P(O)(O)O | 35 |
| N#CCC(O)COP(=O)(O)O + water, O -> NC(=O)CC(O)COP(=O)(O)O | -72 |
| N#CCC(O)COP(=O)(O)O + chlorine, ClCl -> N#CCC(O)C(Cl)OP(=O)(O)O + hydrogen chloride, Cl | -119 |
| N#CCC(O)COP(=O)(O)O -> N#CC=CCOP(=O)(O)O + water, O | 67 |